Tautomers (calculated, gas phase, 298.15 K, machine-learned potential, ±1.7 kJ/mol)

{"tautomer_a": "C#CCCC(C)C(=N)O", "tautomer_b": "C#CCCC(C)C(N)=O", "delta_h_a_to_b_kj_per_mol": -55, "delta_g_a_to_b_kj_per_mol": -54}
{"tautomer_a": "C#CCCC(C)=C(N)O", "tautomer_b": "C#CCCC(C)C(N)=O", "delta_h_a_to_b_kj_per_mol": -97, "delta_g_a_to_b_kj_per_mol": -97}